## Conformers, calculated (gas phase, atoms numbered as in the SMILES, hydrogens last, ±0.1 kcal/mol)

### O=C(c1ccc(Cl)cc1)[C@@H]1CCC[C@H]2CSC[C@@H]2CC1

conformer: shape | ΔE (kcal/mol)
- 1: O1-C2-C3-C4 0°; O1-C2-C10-C11 27° | 0.00
- 2: O1-C2-C3-C4 -3°; O1-C2-C10-C11 103° | 0.05
- 3: O1-C2-C3-C4 0°; O1-C2-C10-C11 98° | 0.27
- 4: O1-C2-C3-C4 3°; O1-C2-C10-C11 28° | 0.62

### O=C(c1ccc(Cl)cc1)[C@@H]1CCC[C@H]2CSC[C@H]2CC1

- 1: O1-C2-C3-C4 179°; O1-C2-C10-C11 97° | 0.00
- 2: O1-C2-C3-C4 177°; O1-C2-C10-C11 31° | 0.11
- 3: O1-C2-C3-C4 2°; O1-C2-C10-C11 26° | 0.13
- 4: O1-C2-C3-C4 -1°; O1-C2-C10-C11 98° | 0.98